## Bonds broken and formed, calculated (isolated molecules, 298.15 K, bond dissociation enthalpies in kJ/mol, from a machine-learned potential, ±2 kJ/mol)

C=CCOCC + hydrogen peroxide (OO) → CCOCO + vinyl alcohol (C=CO): ΔH -253.0 kJ/mol
  broken: C-C in C=CCOCC 404.3, O-O in hydrogen peroxide (OO) 209.5
  formed: C-O in CCOCO 408.0, C-O in vinyl alcohol (C=CO) 458.8

C=CCOCC(=O)OC + water (O) → methanol (CO) + C=CCOCC(=O)O: ΔH 21.7 kJ/mol
  broken: C-O in C=CCOCC(=O)OC 369.9, O-H in water (O) 496.4
  formed: C-O in methanol (CO) 384.1, O-H in C=CCOCC(=O)O 460.5

C=CCOCC(C)(C)C + methane (C) → C=CCOC + neopentane (CC(C)(C)C): ΔH 24.2 kJ/mol
  broken: O-C in C=CCOCC(C)(C)C 366.1, C-H in methane (C) 438.0
  formed: O-C in C=CCOC 351.0, C-H in neopentane (CC(C)(C)C) 428.9

C=CCOCC(C)C + hydrogen sulfide (S) → CC(C)CS + allyl alcohol (C=CCO): ΔH -12.2 kJ/mol
  broken: C-O in C=CCOCC(C)C 363.2, S-H in hydrogen sulfide (S) 380.5
  formed: C-S in CC(C)CS 313.9, O-H in allyl alcohol (C=CCO) 442.0

C=CCOCC(N)=O + hydrogen peroxide (OO) → allyl alcohol (C=CCO) + NC(=O)COO: ΔH -9.4 kJ/mol
  broken: C-O in C=CCOCC(N)=O 294.3, O-O in hydrogen peroxide (OO) 209.5
  formed: C-O in allyl alcohol (C=CCO) 331.2, O-O in NC(=O)COO 182.0